Bonds broken and formed (calculated, isolated molecules, 298.15 K, bond dissociation enthalpies in kcal/mol, ±0.5 kcal/mol)

CCC1C(=O)OCC1F + C -> CC(C)C1C(=O)OCC1F + [H][H]; broken C-H in CCC1C(=O)OCC1F 99.2, C-H in C 104.7; formed C-C in CC(C)C1C(=O)OCC1F 88.1, H-H in [H][H] 104.1; ΔH 203.9 - 192.2 = 11.7 kcal/mol

CCCCCC#N + CCl -> C + CCC(Cl)CCC#N; broken H-C in CCCCCC#N 99.4, C-Cl in CCl 83.6; formed H-C in C 104.7, C-Cl in CCC(Cl)CCC#N 85.4; ΔH 183.0 - 190.1 = -7.1 kcal/mol

CC(C)N1CCC(O)C1 + BrBr -> OC1CCN(Br)C1 + CC(C)Br; broken N-C in CC(C)N1CCC(O)C1 78.6, Br-Br in BrBr 46.0; formed N-Br in OC1CCN(Br)C1 45.7, C-Br in CC(C)Br 71.2; ΔH 124.6 - 116.9 = 7.7 kcal/mol

CN=CCCF + Br -> CN=C(Br)CCF + [H][H]; broken C-H in CN=CCCF 96.0, Br-H in Br 87.2; formed C-Br in CN=C(Br)CCF 72.2, H-H in [H][H] 104.1; ΔH 183.2 - 176.3 = 6.9 kcal/mol